# Calculated geometry (isolated molecules, Å, at the energy minimum)

## C[C@H]1CCC[C@@H]1CO, C7H14O

22
C[C@H]1CCC[C@@H]1CO
H 1.0072 1.5841 1.0595
H 0.9396 -2.1235 1.0310
H -0.4079 1.4035 2.0884
H -0.9972 -0.6896 1.0123
H -0.3922 -1.4157 -2.5924
H -1.8242 2.2695 0.3862
H 3.0048 -1.0863 1.3019
O 2.3147 -0.5780 0.8746
H -0.3500 2.8370 -0.3641
C -0.3613 -1.5243 -1.5082
C -0.0450 -0.2461 0.6939
C -0.8602 1.9456 -0.0033
C -0.0243 1.2339 1.0826
C -1.0455 0.9087 -1.1320
H 0.9567 0.1264 -1.1471
C -0.0385 -0.2033 -0.8359
H 0.3848 -2.2843 -1.2747
H -1.3359 -1.8929 -1.1810
H 0.9855 -1.0137 2.4094
H -2.0536 0.4872 -1.0944
H -0.9139 1.3358 -2.1256
C 1.0562 -1.0740 1.3189

Rotational constants (GHz): 2.629, 1.795, 1.248

## C[C@H]1CCC[C@H]1N, C6H13N

20
C[C@H]1CCC[C@H]1N
H 0.6115 2.4959 -0.2491
H -0.9848 -2.6745 0.6202
C 1.7053 0.6506 0.2718
H -1.6427 1.1619 0.2955
C 1.1168 -0.7765 0.3228
N -0.6732 0.6272 -1.5383
H 2.4053 0.8328 1.0857
H -0.7624 1.5412 -1.9624
C 0.4936 1.5993 0.3602
C -0.6964 0.7541 -0.0796
H -1.0584 -1.9491 -0.9782
H 2.2450 0.8044 -0.6598
H -1.4608 0.0809 -1.8613
H -0.5551 -0.4680 1.6419
H -2.2999 -1.5706 0.2273
H 1.2675 -1.2802 -0.6315
C -0.3881 -0.5988 0.5679
H 1.5768 -1.3918 1.0954
H 0.3352 1.9222 1.3903
C -1.2354 -1.7609 0.0813

Rotational constants (GHz): 3.578, 2.594, 1.912

## C[C@H]1CCC[C@@H]1N(C)C, C8H17N

26
C[C@H]1CCC[C@@H]1N(C)C
C 0.7808 -0.0291 -2.5331
H 0.0996 1.2143 2.9885
C -1.8402 -1.2953 0.6972
H 2.2186 1.2015 0.1952
H 0.2252 -0.9294 -2.7809
C -0.1629 1.2773 1.9324
H -2.3809 -2.2392 0.7443
C -1.0886 -1.0976 -0.6134
H -0.1475 -2.1143 1.7299
C 0.1569 -0.0269 1.2126
H 2.8327 1.1024 -1.4534
H 1.2107 -0.2682 1.3533
C -0.7193 -1.1852 1.7264
H 0.1884 0.8449 -2.8496
H 0.3767 2.1184 1.4964
C 1.9279 1.1663 -0.8515
C -0.1281 0.0589 -0.3124
H -1.7413 -0.8992 -1.4622
H -0.4989 -1.9908 -0.8349
H 1.4136 2.1093 -1.0994
N 1.0918 0.0065 -1.1133
H -1.2295 1.5000 1.8656
H -2.5651 -0.4898 0.8377
H 1.7090 -0.0341 -3.1019
H -0.6548 1.0111 -0.5156
H -1.0746 -1.0119 2.7422

Rotational constants (GHz): 2.372, 1.323, 0.954

## C[C@H]1CCC[C@@H]1O, C6H12O

19
C[C@H]1CCC[C@@H]1O
H -1.2106 -1.1463 -1.2292
H 0.2713 0.5394 -2.0002
H 0.1306 2.5350 0.1694
C -0.0421 -0.7491 0.5814
H 1.8415 -1.7931 0.7939
O -2.2526 0.1249 0.0329
C 0.4894 1.5356 -0.0651
C -1.0204 -0.3365 -0.5185
H 0.8089 -2.4414 -0.4817
C -0.3575 0.8693 -1.1743
C 0.3825 0.6045 1.1593
H -0.5486 -1.3668 1.3281
H -1.1205 1.5278 -1.5831
H 1.5250 1.6363 -0.3868
C 1.1374 -1.5241 0.0074
H 1.3148 0.5375 1.7197
H 1.6775 -0.9288 -0.7294
H -0.3890 0.9682 1.8357
H -2.6376 -0.5923 0.5404

Rotational constants (GHz): 3.308, 2.625, 2.123

## C[C@H]1CCC[C@H]1[N+](=O)[O-], C6H11NO2

20
C[C@H]1CCC[C@H]1[N+](=O)[O-]
H 1.1036 -1.9559 -1.0852
N 0.6022 -0.2302 1.7537
C -1.9487 0.5765 0.6773
H -2.6517 1.1502 0.0750
O 0.0730 -0.5698 2.8012
H -0.5671 1.3799 -1.8310
H -0.2622 -1.8634 0.8547
C 1.2427 0.2025 -1.3922
C -0.8838 -0.0397 -0.2110
C 0.1501 -0.9236 0.5022
H 0.2307 1.7960 -0.3196
H -1.5036 1.2556 1.4053
H 2.2483 -1.1867 0.0019
C 1.2915 -1.0576 -0.4979
H 2.1288 0.8156 -1.2519
O 1.4341 0.6606 1.6471
H -1.3608 -0.7118 -0.9311
H 1.2056 -0.0833 -2.4421
C -0.0266 0.9681 -0.9801
H -2.5062 -0.1830 1.2237

Rotational constants (GHz): 2.269, 1.656, 1.251

## CC[C@H]1CCC[C@H]1C, C8H16

24
CC[C@H]1CCC[C@H]1C
H 2.8932 1.3689 -0.7256
H -2.6767 0.4917 -0.3321
C 0.4931 0.2968 0.1892
C 1.6110 -0.3713 -0.5953
C -1.8622 1.0050 0.1775
C -1.4975 0.2818 1.4880
H 2.2560 -0.9222 0.0944
H -0.2721 1.9682 -1.0020
C -0.5783 0.9733 -0.6832
C 2.4482 0.6249 -1.3873
C -0.3190 -0.6207 1.1171
H 1.8386 1.1547 -2.1190
H 0.0469 -2.5442 0.1647
H 0.2672 -0.8869 1.9996
H -1.4416 -2.4659 1.1036
H 0.9433 1.0670 0.8266
H -2.3364 -0.2700 1.9126
H -2.2014 2.0217 0.3664
C -0.7896 -1.9015 0.4368
H 3.2555 0.1280 -1.9238
H -1.1717 1.0091 2.2336
H -0.7363 0.3863 -1.5905
H 1.1830 -1.1086 -1.2788
H -1.3534 -1.6861 -0.4723

Rotational constants (GHz): 3.158, 1.496, 1.204